## Electron affinities of radicals, calculated (gas phase, 298.15 K, ±2 kJ/mol)

radical,anion,electron affinity (kJ/mol)
CC(C)(C)C1C[C](C(N)=O)OC1=O,CC(C)(C)C1C[C-](C(N)=O)OC1=O,156.9
CC(=O)O[CH]C(=O)Nc1cccc(C(C)C)c1,CC(=O)O[CH-]C(=O)Nc1cccc(C(C)C)c1,181.9
C=CC(=C)[O],C=CC(=C)[O-],192.3
CC(C)(C)[C]1CC(C(N)=O)OC1=O,CC(C)(C)[C-]1CC(C(N)=O)OC1=O,197.7
CNC(=O)[CH]N[N+](=O)[O-],CNC(=O)[CH-]N[N+](=O)[O-],204.1
[CH2]C(=O)Oc1ccc[nH]1,[CH2-]C(=O)Oc1ccc[nH]1,225.0
[O]c1cccc(O)c1,[O-]c1cccc(O)c1,225.6
CC(=O)OC1=CC=C[N]1,CC(=O)Oc1ccc[n-]1,237.2
[O]CN1CCN=N1,[O-]CN1CCN=N1,245.6
[CH2]C(=O)OCC(=O)Nc1cccc(C(C)C)c1,[CH2-]C(=O)OCC(=O)Nc1cccc(C(C)C)c1,251.3
CC(=O)OCC(=O)[N]c1cccc(C(C)C)c1,CC(=O)OCC(=O)[N-]c1cccc(C(C)C)c1,284.7
C[N]C(=O)CN[N+](=O)[O-],C[N-]C(=O)CN[N+](=O)[O-],333.7
CC(C)(C)C1CC(C([NH])=O)OC1=O,CC(C)(C)C1CC(C([NH-])=O)OC1=O,336.2
CC(=O)NCOP([O])(=O)O,CC(=O)NCOP(=O)([O-])O,449.3